# Bond lengths and angles of OCC[C@@H]1C[C@@H]2C[C@@H](S)[C@H](OCc3ccncn3)C[C@H]12 (computed, gas phase, atoms numbered as in the SMILES, hydrogens last)

bond: length (Å)
O1-C2: 1.423
C2-C3: 1.514
C3-C4: 1.514
C4-C5: 1.548
C5-C6: 1.545
C6-C7: 1.518
C7-C8: 1.527
C8-S9: 1.816
C8-C10: 1.520
C10-O11: 1.422
O11-C12: 1.406
C12-C13: 1.499
C13:C14: 1.388
C14:C15: 1.387
C15:N16: 1.334
N16:C17: 1.333
C17:N18: 1.330
C10-C19: 1.523
C19-C20: 1.526
C20-C4: 1.554
C20-C6: 1.550
N18:C13: 1.337
O1-H21: 0.958
C2-H22: 1.093
C2-H23: 1.095
C3-H24: 1.093
C3-H25: 1.092
C4-H26: 1.090
C5-H27: 1.092
C5-H28: 1.088
C6-H29: 1.091
C7-H30: 1.094
C7-H31: 1.092
C8-H32: 1.092
S9-H33: 1.337
C10-H34: 1.098
C12-H35: 1.095
C12-H36: 1.095
C14-H37: 1.078
C15-H38: 1.082
C17-H39: 1.082
C19-H40: 1.091
C19-H41: 1.092
C20-H42: 1.091

angle: value (degrees)
O1-C2-C3: 108.0
C2-C3-C4: 111.8
C3-C4-C5: 119.7
C3-C4-C20: 121.4
C5-C4-C20: 88.0
C4-C5-C6: 87.3
C5-C6-C7: 122.4
C5-C6-C20: 88.2
C7-C6-C20: 118.6
C6-C7-C8: 113.4
C7-C8-S9: 106.9
C7-C8-C10: 110.2
S9-C8-C10: 112.6
C8-C10-O11: 108.1